Deprotonation enthalpies (computed, gas phase, 298.15 K, ±0.02 eV)

**CN(C)C1CCC(N(C)C)C1=O**

| ion formed | atom | deprotonation enthalpy (eV) |
| --- | --- | --- |
| CN(C)[C-]1CCC(N(C)C)C1=O | C | 15.508 |

**CN(C)C1CCC(c2ccco2)C1=O**

| ion formed | atom | deprotonation enthalpy (eV) |
| --- | --- | --- |
| CN(C)C1CC[C-](c2ccco2)C1=O | C | 14.928 |
| CN(C)[C-]1CCC(c2ccco2)C1=O | C | 15.447 |

**COC(=O)C1CCC(C=O)C1=O**

| ion formed | atom | deprotonation enthalpy (eV) |
| --- | --- | --- |
| COC(=O)C1CC[C-](C=O)C1=O | C | 14.334 |
| COC(=O)[C-]1CCC(C=O)C1=O | C | 14.594 |

**COC(=O)C1CCCC1=O**

| ion formed | atom | deprotonation enthalpy (eV) |
| --- | --- | --- |
| COC(=O)[C-]1CCCC1=O | C | 15.043 |
| COC(=O)C1CC[CH-]C1=O | C | 15.631 |

**COC1CCC(C2CCC2)C1=O**

| ion formed | atom | deprotonation enthalpy (eV) |
| --- | --- | --- |
| COC1CC[C-](C2CCC2)C1=O | C | 15.498 |
| CO[C-]1CCC(C2CCC2)C1=O | C | 15.658 |

**COC1CCC(F)C1=O**

| ion formed | atom | deprotonation enthalpy (eV) |
| --- | --- | --- |
| CO[C-]1CCC(F)C1=O | C | 15.360 |
| COC1CC[C-](F)C1=O | C | 15.456 |

**COC1CCC(c2ccncc2)C1=O**

| ion formed | atom | deprotonation enthalpy (eV) |
| --- | --- | --- |
| COC1CC[C-](c2ccncc2)C1=O | C | 14.560 |
| CO[C-]1CCC(c2ccncc2)C1=O | C | 15.377 |

**COC1CCCC1=O**

| ion formed | atom | deprotonation enthalpy (eV) |
| --- | --- | --- |
| COC1CC[CH-]C1=O | C | 15.693 |
| CO[C-]1CCCC1=O | C | 15.824 |